Relaxed molecules, calculated positions (Å). Atoms in no particular order

atom x y z
C1 -1.73 0.00 0.83
N2 -2.57 3.07 -1.14
O3 1.69 -0.66 -1.05
C4 -1.66 2.37 -0.98
H5 2.34 -1.73 -2.70
H6 -0.68 1.69 2.61
H7 0.06 -2.80 0.81
N8 -0.65 2.03 1.66
C9 1.79 -1.81 -1.78
H10 1.53 0.85 1.00
C11 -0.58 0.93 0.72
H12 -1.50 2.57 1.50
H13 -0.50 0.69 -1.44
C14 0.64 -2.29 0.06
C15 1.17 -2.83 -1.16
N16 -2.63 -0.72 0.96
C17 -0.52 1.50 -0.71
H18 1.09 -3.84 -1.51
H19 0.40 2.08 -0.81
C20 0.98 -0.98 0.08
H21 0.63 -0.26 2.03
C22 0.71 0.14 1.02

Bonds of each atom but hydrogen, with their lengths:
C1: C11 1.48, N16 1.16
N2: C4 1.16
O3: C9 1.37, C20 1.37
C4: N2 1.16, C17 1.46
N8: H6 1.01, C11 1.45, H12 1.02
C9: O3 1.37, H5 1.07, C15 1.35
C11: C1 1.48, N8 1.45, C17 1.54, C22 1.54
C14: H7 1.08, C15 1.44, C20 1.35
C15: C9 1.35, C14 1.44, H18 1.07
N16: C1 1.16
C17: C4 1.46, C11 1.54, H13 1.09, H19 1.09
C20: O3 1.37, C14 1.35, C22 1.49
C22: H10 1.08, C11 1.54, C20 1.49, H21 1.09

Triple bonds: C1#N16, N2#C4
Aromatic bonds: O3:C9, O3:C20, C9:C15, C14:C15, C14:C20

SMILES: N#CC[C@@](N)(C#N)Cc1ccco1

Atoms in the order of the SMILES: N2, C4, C17, C11, N8, C1, N16, C22, C20, C14, C15, C9, O3

atom x y z
C1 -1.71 -2.91 -1.15
H2 -1.85 -3.99 -1.07
C3 -0.33 -2.63 -1.70
O4 3.49 4.23 0.74
C5 -0.14 -2.95 -3.16
C6 -0.21 2.66 1.47
H7 -0.60 -3.91 -3.41
C8 2.10 2.41 0.96
H9 2.83 0.42 0.67
C10 0.72 0.46 1.14
H11 -0.65 -2.18 -3.75
N12 3.41 3.01 0.71
H13 1.17 4.31 1.28
C14 -1.74 0.70 1.70
O15 4.35 2.26 0.49
O16 -1.81 -0.71 1.49
O17 -1.86 -2.41 0.17
C18 -0.37 1.27 1.42
H19 -2.47 -2.50 -1.81
C20 -1.88 -1.07 0.21
H21 -1.07 3.29 1.69
H22 0.91 -2.96 -3.41
C23 1.02 3.24 1.25
C24 1.97 1.03 0.90
O25 -1.96 -0.34 -0.73
H26 -2.01 0.84 2.74
H27 0.62 -0.61 1.08
H28 -2.48 1.20 1.07
O29 0.54 -2.17 -1.01

Bonds of each atom but hydrogen, with their lengths:
C1: H2 1.09, C3 1.51, O17 1.42, H19 1.09
C3: C1 1.51, C5 1.51, O29 1.20
O4: N12 1.22
C5: C3 1.51, H7 1.09, H11 1.10, H22 1.08
C6: C18 1.40, H21 1.09, C23 1.38
C8: N12 1.46, C23 1.39, C24 1.39
C10: C18 1.39, C24 1.39, H27 1.08
N12: O4 1.22, C8 1.46, O15 1.22
C14: O16 1.43, C18 1.51, H26 1.08, H28 1.09
O15: N12 1.22
O16: C14 1.43, C20 1.33
O17: C1 1.42, C20 1.34
C18: C6 1.40, C10 1.39, C14 1.51
C20: O16 1.33, O17 1.34, O25 1.19
C23: C6 1.38, C8 1.39, H13 1.08
C24: C8 1.39, H9 1.08, C10 1.39
O25: C20 1.19
O29: C3 1.20

Double bonds: C3=O29, O4=N12, C20=O25
Aromatic bonds: C6:C18, C6:C23, C8:C23, C8:C24, C10:C18, C10:C24

SMILES: CC(=O)COC(=O)OCc1ccc([N+](=O)[O-])cc1

Atoms in the order of the SMILES: C5, C3, O29, C1, O17, C20, O25, O16, C14, C18, C10, C24, C8, N12, O4, O15, C23, C6

atom x y z
O1 1.27 -0.20 1.97
S2 -0.78 -0.99 0.40
H3 -1.22 -0.11 4.85
C4 -0.69 -0.08 -1.10
H5 4.38 0.07 1.06
C6 -1.49 0.46 -3.35
C7 3.58 -0.41 1.60
C8 -0.53 -0.16 4.02
H9 -1.91 0.60 2.63
H10 -0.61 1.09 -3.48
O11 2.09 0.75 0.10
H12 -2.69 -1.01 -4.46
C13 2.26 0.13 1.12
C14 -1.62 -0.20 -2.04
H15 -2.52 -0.79 -1.88
O16 -2.70 1.03 -3.89
H17 -1.69 0.11 -5.52
C18 -0.91 0.23 2.81
H19 3.60 -1.48 1.41
H20 3.68 -0.26 2.67
H21 -0.01 1.15 1.08
H22 0.46 -0.54 4.21
C23 -0.05 0.19 1.58
C24 -2.12 -0.09 -4.55
H25 0.20 0.52 -1.23

Bonds of each atom but hydrogen, with their lengths:
O1: C13 1.35, C23 1.43
S2: C4 1.76, C23 1.82
C4: S2 1.76, C14 1.33, H25 1.08
C6: H10 1.09, C14 1.47, O16 1.44, C24 1.46
C7: H5 1.08, C13 1.50, H19 1.09, H20 1.09
C8: H3 1.08, C18 1.33, H22 1.08
O11: C13 1.21
C13: O1 1.35, C7 1.50, O11 1.21
C14: C4 1.33, C6 1.47, H15 1.09
O16: C6 1.44, C24 1.42
C18: C8 1.33, H9 1.08, C23 1.50
C23: O1 1.43, S2 1.82, C18 1.50, H21 1.08
C24: C6 1.46, H12 1.09, O16 1.42, H17 1.08

Double bonds: C4=C14, C8=C18, O11=C13

C23 [C@@H]: H21, O1, S2 clockwise seen from C18
C4=C14 E: S2 and C6 on opposite sides

SMILES: C=C[C@@H](OC(C)=O)S/C=C/[C@H]1CO1

Atoms in the order of the SMILES: C8, C18, C23, O1, C13, C7, O11, S2, C4, C14, C6, C24, O16

atom x y z
C1 -0.41 -1.78 -1.33
H2 -1.52 1.44 0.63
C3 1.34 -3.21 -2.31
C4 0.96 -2.08 -1.71
C5 -0.11 0.63 2.01
H6 0.94 0.40 2.18
H7 0.62 -3.98 -2.56
C8 -1.02 0.31 2.93
H9 -0.09 2.57 -1.32
N10 -0.05 0.48 -0.46
H11 1.33 2.50 0.64
C12 -0.44 1.29 0.70
C13 0.25 2.64 0.56
H14 0.94 0.29 -0.47
H15 1.72 -1.34 -1.49
H16 2.37 -3.39 -2.57
C17 -0.83 -0.64 -0.75
O18 -0.10 3.27 -0.65
H19 -0.06 3.30 1.37
H20 -2.07 0.52 2.77
H21 -1.16 -2.52 -1.55
H22 -1.87 -0.51 -0.51
H23 -0.74 -0.17 3.86

Bonds of each atom but hydrogen, with their lengths:
C1: C4 1.45, C17 1.35, H21 1.08
C3: C4 1.33, H7 1.08, H16 1.08
C4: C1 1.45, C3 1.33, H15 1.08
C5: H6 1.09, C8 1.33, C12 1.50
C8: C5 1.33, H20 1.08, H23 1.08
N10: C12 1.47, H14 1.01, C17 1.40
C12: H2 1.09, C5 1.50, N10 1.47, C13 1.52
C13: H11 1.09, C12 1.52, O18 1.41, H19 1.09
C17: C1 1.35, N10 1.40, H22 1.08
O18: H9 0.97, C13 1.41

Double bonds: C1=C17, C3=C4, C5=C8

C12 [C@@H]: H2, C5, C13 clockwise seen from N10
C1=C17 Z: C4 and N10 on the same side

SMILES: C=C/C=C\N[C@@H](C=C)CO

Atoms in the order of the SMILES: C3, C4, C1, C17, N10, C12, C5, C8, C13, O18

atom x y z
H1 1.28 -0.54 1.65
H2 1.39 0.89 -1.30
H3 -1.39 -0.99 0.93
C4 -0.33 -0.94 0.66
H5 -0.72 3.65 -0.41
C6 -0.14 0.19 -0.35
O7 1.25 0.19 -0.65
H8 -0.72 -0.05 -1.25
H9 -0.37 -3.68 0.83
H10 -0.09 1.73 1.16
C11 -0.59 1.53 0.20
O12 0.33 2.59 -1.75
H13 -1.66 1.52 0.42
Si14 0.23 -2.62 0.00
C15 -0.31 2.68 -0.72
O16 0.36 -0.65 1.88
H17 1.70 -2.72 0.09
H18 -0.21 -2.80 -1.40

Bonds of each atom but hydrogen, with their lengths:
C4: H3 1.09, C6 1.53, Si14 1.89, O16 1.43
C6: C4 1.53, O7 1.42, H8 1.10, C11 1.52
O7: H2 0.97, C6 1.42
C11: C6 1.52, H10 1.10, H13 1.09, C15 1.50
O12: C15 1.22
Si14: C4 1.89, H9 1.47, H17 1.48, H18 1.48
C15: H5 1.10, C11 1.50, O12 1.22
O16: H1 0.95, C4 1.43

Double bond: O12=C15

C6 [C@@H]: H8, O7, C4 clockwise seen from C11
C4 [C@H]: H3, O16, Si14 anticlockwise seen from C6

SMILES: O=CC[C@@H](O)[C@H](O)[SiH3]

Atoms in the order of the SMILES: O12, C15, C11, C6, O7, C4, O16, Si14

atom x y z
C1 -1.00 -0.74 -1.65
H2 0.22 -1.67 1.32
H3 -0.81 0.12 -2.29
C4 0.64 1.24 1.02
H5 -1.46 0.67 0.73
H6 0.82 1.75 -1.09
H7 -0.11 -2.68 -0.09
N8 -0.20 -0.63 -0.44
H9 -1.45 -1.88 0.75
N10 1.94 0.56 1.02
H11 -0.71 -1.64 -2.18
C12 -0.48 0.59 0.25
C13 -0.40 -1.77 0.43
H14 -2.07 -0.79 -1.43
H15 -0.40 2.78 -0.17
C16 0.15 1.85 -0.25
O17 2.22 -0.04 2.05
O18 2.65 0.62 0.03
H19 0.44 1.67 1.99

Bonds of each atom but hydrogen, with their lengths:
C1: H3 1.09, N8 1.45, H11 1.08, H14 1.09
C4: N10 1.47, C12 1.51, C16 1.49, H19 1.08
N8: C1 1.45, C12 1.43, C13 1.45
N10: C4 1.47, O17 1.22, O18 1.22
C12: C4 1.51, H5 1.09, N8 1.43, C16 1.49
C13: H2 1.09, H7 1.09, N8 1.45, H9 1.10
C16: C4 1.49, H6 1.08, C12 1.49, H15 1.08
O17: N10 1.22
O18: N10 1.22

Double bond: N10=O18

SMILES: CN(C)[C@@H]1C[C@@H]1[N+](=O)[O-]

Atoms in the order of the SMILES: C1, N8, C13, C12, C16, C4, N10, O18, O17

atom x y z
H1 -2.45 -1.15 -2.26
O2 -0.02 -0.22 -1.54
F3 1.62 2.64 1.08
C4 0.60 2.24 1.89
H5 -1.74 -2.65 -2.89
H6 -1.29 -1.06 -3.58
H7 1.03 1.82 2.79
H8 -0.68 1.76 0.25
C9 1.00 -0.01 -0.55
H10 -1.11 0.99 1.79
O11 0.03 -2.41 -1.04
O12 0.13 -0.88 2.79
C13 -1.55 -1.60 -2.67
C14 0.56 -0.94 1.66
F15 -0.12 3.34 2.21
C16 -0.29 1.27 1.14
H17 1.47 0.92 -0.84
H18 1.09 -1.81 1.26
C19 -0.44 -1.50 -1.67
N20 0.45 0.08 0.76
H21 1.71 -0.84 -0.58

Bonds of each atom but hydrogen, with their lengths:
O2: C9 1.44, C19 1.35
F3: C4 1.36
C4: F3 1.36, H7 1.08, F15 1.35, C16 1.52
C9: O2 1.44, H17 1.08, N20 1.42, H21 1.09
O11: C19 1.20
O12: C14 1.21
C13: H1 1.09, H5 1.09, H6 1.09, C19 1.50
C14: O12 1.21, H18 1.09, N20 1.36
F15: C4 1.35
C16: C4 1.52, H8 1.09, H10 1.08, N20 1.45
C19: O2 1.35, O11 1.20, C13 1.50
N20: C9 1.42, C14 1.36, C16 1.45

Double bonds: O11=C19, O12=C14

SMILES: CC(=O)OCN(C=O)CC(F)F

Atoms in the order of the SMILES: C13, C19, O11, O2, C9, N20, C14, O12, C16, C4, F3, F15

atom x y z
H1 -2.42 -1.63 0.80
O2 0.56 -1.89 1.31
H3 -2.87 1.60 0.29
H4 2.47 0.54 -1.60
C5 2.81 0.63 1.28
H6 2.71 0.18 2.26
C7 0.96 -1.09 0.18
O8 -1.52 -0.17 -1.73
H9 -0.48 -2.63 -0.38
H10 -3.56 1.26 -1.32
C11 -0.36 -1.74 0.22
C12 -3.21 0.82 -0.39
H13 -4.03 0.30 0.11
C14 1.66 1.16 -1.23
H15 -1.43 -0.30 1.37
H16 3.20 1.64 1.40
P17 1.16 0.70 0.47
C18 -1.61 -0.96 0.52
H19 1.98 2.20 -1.24
H20 0.80 1.05 -1.89
H21 1.72 -1.57 -0.44
C22 -2.06 -0.12 -0.65
H23 3.52 0.05 0.69

Bonds of each atom but hydrogen, with their lengths:
O2: C7 1.44, C11 1.43
C5: H6 1.08, H16 1.09, P17 1.84, H23 1.09
C7: O2 1.44, C11 1.47, P17 1.82, H21 1.09
O8: C22 1.21
C11: O2 1.43, C7 1.47, H9 1.08, C18 1.50
C12: H3 1.09, H10 1.09, H13 1.09, C22 1.51
C14: H4 1.09, P17 1.83, H19 1.09, H20 1.09
P17: C5 1.84, C7 1.82, C14 1.83
C18: H1 1.09, C11 1.50, H15 1.09, C22 1.51
C22: O8 1.21, C12 1.51, C18 1.51

Double bond: O8=C22

SMILES: CC(=O)C[C@@H]1O[C@@H]1P(C)C

Atoms in the order of the SMILES: C12, C22, O8, C18, C11, O2, C7, P17, C14, C5